## Tautomers, calculated (isolated molecules, 298.15 K, machine-learned potential, ±1.7 kJ/mol)

tautomer A: tautomer B, ΔH (A to B) (kJ/mol), ΔG (A to B) (kJ/mol)
NCC1CC(=O)N(F)C1: NCC1C=C(O)N(F)C1, 66, 67
NCC1CC(=O)N(O)C1: NCC1C=C(O)N(O)C1, 92, 93